Computed enthalpies of isomers (isolated molecules, 298.15 K, from a machine-learned potential, ±0.2 kcal/mol):

**C14H25N3O2S2**

isomer: ΔH relative to the lowest isomer listed (kcal/mol)
- O=S(=O)([C@@H]1CNC[C@@H]2NCNC[C@@H]21)[C@@H]1SC[C@H]2CCC[C@H]21: 0.0
- O=S(=O)([C@@H]1CNC[C@@H]2NCNC[C@@H]21)[C@@H]1SC[C@@H]2CCC[C@H]21: 4.0
- O=S(=O)([C@@H]1CNC[C@@H]2NCNC[C@@H]21)[C@H]1SC[C@H]2CCC[C@H]21: 7.4
- O=S(=O)([C@@H]1CNC[C@@H]2NCNC[C@@H]21)[C@@H]1SC[C@H]2CCC[C@@H]21: 7.6

**C3H3NO5**

- O=C(O)[C@@H]1O[C@H]1[N+](=O)[O-]: 0.0
- O=C(O)[C@@H]1O[C@@H]1[N+](=O)[O-]: 2.5

**C11H14ClNO3**

- CO[C@@]1(CO)CO[C@H](Cl)Cc2ccncc21: 0.0
- CO[C@@]1(CO)CO[C@@H](Cl)Cc2ccncc21: 3.8

**C9H11FO2**

- C[C@@H](O)[C@H](O)c1ccc(F)cc1: 0.0
- C[C@@H](O)[C@@H](O)c1ccc(F)cc1: 0.9

**C5H6N2**

- Nc1ccncc1: 0.0
- C=Cc1ncc[nH]1: 12.9
- C=Cc1c[nH]cn1: 13.3
- C=Cc1cnc[nH]1: 13.6
- C=Cc1cc[nH]n1: 24.6
- C=Cc1ccn[nH]1: 25.3

**C9H15NO3**

- COC(=O)[C@@H]1C[C@@H](C)[C@H](C(N)=O)C1: 0.0
- COC(=O)[C@@H]1C[C@H](C)[C@H](C(N)=O)C1: 1.1
- COC(=O)[C@H]1C[C@@H](C)[C@H](C(N)=O)C1: 1.8
- COC(=O)[C@@H]1C[C@@H](C)[C@@H](C(N)=O)C1: 2.7